Distorted molecules, computed positions (Å) and forces (kJ/mol/Å, ±0.9). Atoms in the order of the SMILES, hydrogens last

# CS/C=C\c1cccc(NC(C)=O)c1

Energy above the relaxed shape: 39.8 kJ/mol

atom x y z Fx Fy Fz
C1 2.820 3.037 -2.480 -177.4 -18.5 -17.8
S2 1.608 1.902 -1.668 72.5 -48.0 -111.7
C3 1.054 2.896 -0.407 47.8 260.1 9.9
C4 0.369 2.624 0.702 -46.5 -216.0 -47.0
C5 -0.141 1.293 1.097 42.4 144.8 223.5
C6 -0.419 1.098 2.496 49.7 79.3 -182.1
C7 -0.825 -0.118 2.944 -41.5 -83.7 -9.3
C8 -1.005 -1.197 2.079 13.7 62.5 -170.6
C9 -0.775 -0.982 0.700 9.3 -114.1 40.3
N10 -0.920 -2.013 -0.290 15.3 108.6 68.1
C11 -1.322 -3.313 -0.100 104.5 120.0 -234.9
C12 -1.345 -4.064 -1.399 -129.2 -74.1 -49.9
O13 -1.603 -3.802 0.939 -72.1 -87.9 217.5
C14 -0.306 0.253 0.253 -29.5 -102.1 -177.5
H15 3.209 2.504 -3.327 22.6 -25.7 -23.9
H16 2.306 3.935 -2.838 6.4 -20.5 13.1
H17 3.573 3.290 -1.792 95.1 24.1 73.0
H18 1.333 3.971 -0.570 -25.0 -100.3 22.5
H19 0.124 3.387 1.375 -12.7 114.0 67.1
H20 -0.270 1.951 3.125 -5.8 14.9 47.6
H21 -1.076 -0.282 3.962 0.8 3.7 77.8
H22 -1.359 -2.152 2.375 -13.8 -44.7 42.2
H23 -0.627 -1.751 -1.226 -20.6 -12.8 42.6
H24 -1.216 -5.122 -1.176 22.3 7.1 -6.7
H25 -0.629 -3.729 -2.146 0.5 1.9 9.5
H26 -2.378 -3.996 -1.830 81.9 12.6 25.8
H27 -0.129 0.376 -0.825 -10.7 -5.2 50.8

# CS[C@@H]1CC[C@@H](F)CC1

Energy above the relaxed shape: 956.3 kJ/mol

atom x y z Fx Fy Fz
C1 -2.939 1.223 0.196 -324.6 649.3 -90.9
S2 -2.463 -0.124 -0.553 316.0 -476.4 -187.8
C3 -0.585 -0.242 -0.002 -983.5 122.5 435.0
C4 0.154 0.795 -0.265 415.3 1106.6 -912.7
C5 1.565 0.753 0.329 -104.3 283.1 -840.3
C6 1.978 -0.614 -0.129 691.6 392.9 -173.7
F7 3.309 -0.485 0.568 -51.0 -216.2 -44.4
C8 1.101 -1.630 0.291 1069.4 -123.9 696.5
C9 -0.071 -1.454 -0.259 -683.0 -587.4 48.5
H10 -4.026 1.372 -0.140 101.1 -45.6 21.1
H11 -2.546 2.207 -0.392 -30.3 -171.7 218.8
H12 -3.112 1.238 1.258 91.4 31.2 54.7
H13 -0.696 -0.057 1.068 -63.6 -100.8 92.6
H14 -0.180 1.947 -0.514 -24.4 -249.1 224.3
H15 0.215 0.925 -1.621 58.7 -129.0 257.5
H16 1.380 1.201 1.225 91.0 -8.5 319.5
H17 2.114 1.639 -0.452 -99.9 -249.5 267.0
H18 2.441 -0.840 -1.393 -183.3 135.7 346.9
H19 1.658 -2.459 -0.042 -2.4 -197.3 16.4
H20 1.425 -1.461 1.507 -202.0 -107.8 -243.6
H21 -0.646 -2.226 0.397 -36.4 59.0 -235.8
H22 0.047 -1.543 -1.273 -46.0 -117.2 -269.6

# O=C(/C=C/OC(F)(F)F)CCO

Energy above the relaxed shape: 39.1 kJ/mol

atom x y z Fx Fy Fz
O1 0.805 0.388 1.254 -4.4 -72.1 272.0
C2 0.560 0.471 0.100 15.9 102.4 -307.9
C3 -0.564 -0.181 -0.613 160.0 120.8 -47.5
C4 -1.353 -0.960 0.037 -123.7 -170.8 315.5
O5 -2.394 -1.605 -0.555 6.5 -10.4 32.6
C6 -3.134 -2.394 0.285 -167.2 169.9 -136.2
F7 -2.488 -3.372 0.781 130.4 -150.5 88.2
F8 -3.688 -1.694 1.276 30.1 11.0 11.9
F9 -4.117 -2.847 -0.468 -28.0 -34.7 -11.7
C10 1.454 1.347 -0.774 10.8 -54.3 -95.5
C11 2.518 2.037 0.041 72.3 168.2 -69.0
O12 3.421 1.160 0.648 79.0 4.4 -60.1
H13 -0.693 -0.030 -1.652 1.5 23.3 -79.4
H14 -1.218 -1.131 1.148 -17.2 18.3 -138.2
H15 0.836 2.090 -1.317 19.5 -34.7 23.3
H16 1.950 0.704 -1.568 -58.6 56.7 79.6
H17 2.070 2.685 0.820 -0.1 -15.5 -47.5
H18 3.128 2.705 -0.669 -80.9 -89.1 110.7
H19 2.925 0.646 1.266 -46.0 -42.8 59.3

# OB(O)C1=CCC[C@H]1B(O)O

Energy above the relaxed shape: 153.2 kJ/mol

atom x y z Fx Fy Fz
O1 -0.162 -1.761 2.097 147.2 -45.3 -84.2
B2 0.864 -1.619 1.066 -600.9 321.5 275.4
O3 1.770 -2.484 1.078 297.3 -371.7 58.2
C4 0.675 -0.384 0.203 -88.2 19.8 111.6
C5 1.265 -0.262 -0.941 255.9 -95.1 -316.8
C6 0.921 0.969 -1.660 30.3 179.8 -291.1
C7 0.240 1.880 -0.613 47.4 -312.4 -87.9
C8 -0.277 0.791 0.317 33.7 147.9 437.1
B9 -1.752 0.365 0.099 -88.7 -172.2 242.6
O10 -2.519 1.071 -0.737 -250.2 -57.7 -84.3
O11 -2.391 -0.661 0.853 162.6 33.5 34.4
H12 0.049 -2.538 2.641 -22.3 41.9 -24.7
H13 2.422 -2.367 0.427 128.4 6.6 -107.5
H14 1.895 -1.033 -1.470 -49.7 75.6 79.8
H15 0.175 0.703 -2.465 67.9 26.1 47.2
H16 1.812 1.497 -2.209 -147.5 -105.0 93.1
H17 -0.520 2.484 -1.015 -70.9 90.1 -35.5
H18 1.031 2.370 -0.159 109.5 145.8 100.2
H19 -0.186 1.256 1.481 -60.3 -128.9 -260.5
H20 -3.445 0.669 -0.735 181.1 89.9 -2.1
H21 -1.824 -1.110 1.574 -82.5 109.7 -185.1